Computed proton affinities of CC(=O)NOC(=O)CC(=O)O (gas phase, 298.15 K, ±0.02 eV)

ion formed: atom, proton affinity (eV)
CC(=[OH+])NOC(=O)CC(=O)O: O, 9.397
CC(=O)NOC(=[OH+])CC(=O)O: O, 8.792